Proton affinities (calculated, isolated molecules, 298.15 K, from a machine-learned potential, ±2 kJ/mol):

COc1ccc(C(C)Cl)cc1:

ion formed,atom,proton affinity (kJ/mol)
C[OH+]c1ccc(C(C)Cl)cc1,O,781

FC(F)(F)OCCC[SiH3]:

ion formed,atom,proton affinity (kJ/mol)
FC(F)(F)[OH+]CCC[SiH3],O,724